**Calculated reaction enthalpies from bond strengths (gas phase, 298.15 K, bond dissociation enthalpies in kcal/mol, ±0.5 kcal/mol)**

CC(O)C(O)CO + S -> OCC(O)C(O)S + C; broken C-C in CC(O)C(O)CO 85.8, S-H in S 90.9; formed C-S in OCC(O)C(O)S 71.5, C-H in C 104.7; ΔH 176.7 - 176.2 = 0.5 kcal/mol

CC(O)C(O)O + S -> OC(O)S + CCO; broken C-C in CC(O)C(O)O 90.7, S-H in S 90.9; formed C-S in OC(O)S 74.1, C-H in CCO 94.7; ΔH 181.6 - 168.8 = 12.8 kcal/mol

CC(O)C(O)S(C)(=O)=O + O -> CS(=O)(=O)C(O)C(O)CO + [H][H]; broken C-H in CC(O)C(O)S(C)(=O)=O 104.2, O-H in O 118.6; formed C-O in CS(=O)(=O)C(O)C(O)CO 96.1, H-H in [H][H] 104.1; ΔH 222.8 - 200.2 = 22.6 kcal/mol